**Reaction thermochemistry (calculated, gas phase, 298.15 K, machine-learned potential, ±0.6 kcal/mol)**

reaction: ΔH (kcal/mol); Gibbs energy of reaction (kcal/mol)
CCCC(=O)CC=O + ClCl -> CC(Cl)CC(=O)CC=O + Cl: -31.2; -30.1
CCCC(=O)CCN + ClCl -> CC(Cl)CC(=O)CCN + Cl: -31.2; -30.5
CCCC(=O)CN=[N+]=[N-] + C#C -> CCCC(=O)Cn1ccnn1: -65.5; -53.0